**Reaction thermochemistry (calculated, isolated molecules, 298.15 K, ±3 kJ/mol)**

{"reaction": "COP(=O)(OC)OC=CCN + ClCl → COP(=O)(OC=CCN)OCCl + Cl", "type": "chlorination of a saturated carbon", "delta_h_kj_per_mol": -118.2, "delta_g_kj_per_mol": -112.9}
{"reaction": "COP(=O)(OC)OC=CCO + [H][H] → COP(=O)(OC)OCCCO", "type": "hydrogenation of the C=C bond", "delta_h_kj_per_mol": -128.0, "delta_g_kj_per_mol": -90.2}
{"reaction": "COP(=O)(OC)OC=CCc1ccccc1 + O[N+](=O)[O-] → COP(=O)(OC)OC=CCc1cccc([N+](=O)[O-])c1 + O", "type": "nitration of the aromatic ring with nitric acid", "delta_h_kj_per_mol": -122.8, "delta_g_kj_per_mol": -117.1}
{"reaction": "COP(=O)(OC)OC=CF + Br → COP(=O)(OC)OCC(F)Br", "type": "addition of hydrogen bromide to the C=C bond", "delta_h_kj_per_mol": -82.0, "delta_g_kj_per_mol": -35.4}
{"reaction": "COc1ccc(C=CC(C)=O)cc1 + C → CC=Cc1ccc(OC)cc1 + CC=O", "type": "exchange of groups with methane", "delta_h_kj_per_mol": 48.0, "delta_g_kj_per_mol": 37.6}
{"reaction": "COc1ccc(C=C[N+](=O)[O-])cc1 + Cl → COc1ccc(C(Cl)C[N+](=O)[O-])cc1", "type": "addition of hydrogen chloride to the C=C bond", "delta_h_kj_per_mol": -44.5, "delta_g_kj_per_mol": 0.9}
{"reaction": "COc1ccc(C=Cc2ccc(OC)cc2)cc1 + Br → COc1ccc(CC(Br)c2ccc(OC)cc2)cc1", "type": "addition of hydrogen bromide to the C=C bond", "delta_h_kj_per_mol": -52.9, "delta_g_kj_per_mol": -7.3}
{"reaction": "CP(C)(=O)C=CC(=O)O + Br → CP(C)(=O)C(Br)CC(=O)O", "type": "addition of hydrogen bromide to the C=C bond", "delta_h_kj_per_mol": -68.5, "delta_g_kj_per_mol": -19.7}